Bond dissociation enthalpies, computed (isolated molecules, 298.15 K, ±3 kJ/mol)

**COP(=O)(OC)Oc1ncccc1C(N)=O**

bond	radicals formed	bond dissociation enthalpy (kJ/mol)
C-O	methyl radical, [CH3] + COP([O])(=O)Oc1ncccc1C(N)=O	380.3
O-P	methoxy radical, C[O] + CO[P](=O)Oc1ncccc1C(N)=O	469.6
O-P	CO[P](=O)OC + NC(=O)c1cccnc1[O]	396.5
C-O	COP([O])(=O)OC + NC(=O)c1[c]nccc1	435.2
C-C	COP(=O)(OC)Oc1[c]cccn1 + N[C]=O	435.2
C-N	COP(=O)(OC)Oc1ncccc1[C]=O + amino radical, [NH2]	424.2
C-H	[CH2]OP(=O)(OC)Oc1ncccc1C(N)=O + hydrogen atom, [H]	420.6
C-H	COP(=O)(OC)Oc1n[c]ccc1C(N)=O + hydrogen atom, [H]	454.5
C-H	COP(=O)(OC)Oc1nc[c]cc1C(N)=O + hydrogen atom, [H]	480.1
C-H	COP(=O)(OC)Oc1ncc[c]c1C(N)=O + hydrogen atom, [H]	479.4
N-H	COP(=O)(OC)Oc1ncccc1C([NH])=O + hydrogen atom, [H]	474.7

**COP(=O)(OC)Oc1ncccc1Cl**

bond	radicals formed	bond dissociation enthalpy (kJ/mol)
C-O	methyl radical, [CH3] + COP([O])(=O)Oc1ncccc1Cl	387.6
O-P	methoxy radical, C[O] + CO[P](=O)Oc1ncccc1Cl	472.6
O-P	CO[P](=O)OC + [O]c1ncccc1Cl	400.1
C-O	COP([O])(=O)OC + Clc1[c]nccc1	438.5
C-Cl	COP(=O)(OC)Oc1[c]cccn1 + chlorine atom, [Cl]	404.9
C-H	[CH2]OP(=O)(OC)Oc1ncccc1Cl + hydrogen atom, [H]	420.7
C-H	COP(=O)(OC)Oc1n[c]ccc1Cl + hydrogen atom, [H]	457.5
C-H	COP(=O)(OC)Oc1nc[c]cc1Cl + hydrogen atom, [H]	480.2
C-H	COP(=O)(OC)Oc1ncc[c]c1Cl + hydrogen atom, [H]	478.9

**COP(=O)(OC)c1ncccc1C(C)C**

bond	radicals formed	bond dissociation enthalpy (kJ/mol)
C-O	methyl radical, [CH3] + COP([O])(=O)c1ncccc1C(C)C	383.0
O-P	methoxy radical, C[O] + CO[P](=O)c1ncccc1C(C)C	459.5
C-P	CO[P](=O)OC + CC(C)c1[c]nccc1	394.5
C-C	COP(=O)(OC)c1[c]cccn1 + isopropyl radical, C[CH]C	428.3
C-C	C[CH]c1cccnc1P(=O)(OC)OC + methyl radical, [CH3]	323.1
C-H	[CH2]OP(=O)(OC)c1ncccc1C(C)C + hydrogen atom, [H]	418.0
C-H	COP(=O)(OC)c1n[c]ccc1C(C)C + hydrogen atom, [H]	450.1
C-H	COP(=O)(OC)c1nc[c]cc1C(C)C + hydrogen atom, [H]	472.0
C-H	COP(=O)(OC)c1ncc[c]c1C(C)C + hydrogen atom, [H]	464.8
C-H	COP(=O)(OC)c1ncccc1[C](C)C + hydrogen atom, [H]	378.5
C-H	[CH2]C(C)c1cccnc1P(=O)(OC)OC + hydrogen atom, [H]	423.6

**COP(=O)(OC)c1ncccc1N(C)C**

bond	radicals formed	bond dissociation enthalpy (kJ/mol)
C-O	methyl radical, [CH3] + COP([O])(=O)c1ncccc1N(C)C	331.3
O-P	methoxy radical, C[O] + CO[P](=O)c1ncccc1N(C)C	454.9
C-P	CO[P](=O)OC + CN(C)c1[c]nccc1	379.2
C-N	COP(=O)(OC)c1[c]cccn1 + C[N]C	393.0
C-N	C[N]c1cccnc1P(=O)(OC)OC + methyl radical, [CH3]	294.9
C-H	[CH2]OP(=O)(OC)c1ncccc1N(C)C + hydrogen atom, [H]	417.2
C-H	COP(=O)(OC)c1n[c]ccc1N(C)C + hydrogen atom, [H]	451.8
C-H	COP(=O)(OC)c1nc[c]cc1N(C)C + hydrogen atom, [H]	469.7
C-H	COP(=O)(OC)c1ncc[c]c1N(C)C + hydrogen atom, [H]	464.9
C-H	[CH2]N(C)c1cccnc1P(=O)(OC)OC + hydrogen atom, [H]	383.4

**2-(4-methoxyphenyl)pyridine, COc1ccc(-c2ccccn2)cc1**

bond	radicals formed	bond dissociation enthalpy (kJ/mol)
C-O	methyl radical, [CH3] + [O]c1ccc(-c2ccccn2)cc1	264.6
C-O	methoxy radical, C[O] + [c]1ccc(-c2ccccn2)cc1	427.7
C-C	COc1cc[c]cc1 + [c]1ccccn1	482.9
C-H	[CH2]Oc1ccc(-c2ccccn2)cc1 + hydrogen atom, [H]	408.2
C-H	COc1[c]cc(-c2ccccn2)cc1 + hydrogen atom, [H]	470.0
C-H	COc1c[c]c(-c2ccccn2)cc1 + hydrogen atom, [H]	465.1
C-H	COc1ccc(-c2[c]cccn2)cc1 + hydrogen atom, [H]	466.2
C-H	COc1ccc(-c2c[c]ccn2)cc1 + hydrogen atom, [H]	468.1
C-H	COc1ccc(-c2cc[c]cn2)cc1 + hydrogen atom, [H]	475.6
C-H	COc1ccc(-c2ccc[c]n2)cc1 + hydrogen atom, [H]	446.3

**COc1ccc(-c2cccnc2C2CCC2)cc1**

bond	radicals formed	bond dissociation enthalpy (kJ/mol)
C-O	methyl radical, [CH3] + [O]c1ccc(-c2cccnc2C2CCC2)cc1	267.7
C-O	methoxy radical, C[O] + [c]1ccc(-c2cccnc2C2CCC2)cc1	426.8
C-C	COc1cc[c]cc1 + [c]1cccnc1C1CCC1	492.9
C-C	COc1ccc(-c2[c]nccc2)cc1 + [CH]1CCC1	413.8
C-H	[CH2]Oc1ccc(-c2cccnc2C2CCC2)cc1 + hydrogen atom, [H]	408.4
C-H	COc1[c]cc(-c2cccnc2C2CCC2)cc1 + hydrogen atom, [H]	470.6
C-H	COc1c[c]c(-c2cccnc2C2CCC2)cc1 + hydrogen atom, [H]	471.6
C-H	COc1ccc(-c2[c]ccnc2C2CCC2)cc1 + hydrogen atom, [H]	468.5
C-H	COc1ccc(-c2c[c]cnc2C2CCC2)cc1 + hydrogen atom, [H]	473.6
C-H	COc1ccc(-c2cc[c]nc2C2CCC2)cc1 + hydrogen atom, [H]	446.7
C-H	COc1ccc(-c2cccnc2[C]2CCC2)cc1 + hydrogen atom, [H]	367.9
C-H	COc1ccc(-c2cccnc2C2[CH]CC2)cc1 + hydrogen atom, [H]	423.7
C-H	COc1ccc(-c2cccnc2C2C[CH]C2)cc1 + hydrogen atom, [H]	419.5

**COc1ccc(-c2cccnc2CC(=O)O)cc1**

bond	radicals formed	bond dissociation enthalpy (kJ/mol)
C-O	methyl radical, [CH3] + [O]c1ccc(-c2cccnc2CC(=O)O)cc1	274.5
C-O	methoxy radical, C[O] + O=C(O)Cc1ncccc1-c1cc[c]cc1	429.4
C-C	COc1cc[c]cc1 + O=C(O)Cc1[c]cccn1	501.0
C-C	COc1ccc(-c2[c]nccc2)cc1 + [CH2]C(=O)O	396.3
C-C	[CH2]c1ncccc1-c1ccc(OC)cc1 + O=[C]O	346.2
C-O	COc1ccc(-c2cccnc2C[C]=O)cc1 + hydroxyl radical, [OH]	460.9
C-H	[CH2]Oc1ccc(-c2cccnc2CC(=O)O)cc1 + hydrogen atom, [H]	410.6
C-H	COc1[c]cc(-c2cccnc2CC(=O)O)cc1 + hydrogen atom, [H]	472.9
C-H	COc1c[c]c(-c2cccnc2CC(=O)O)cc1 + hydrogen atom, [H]	471.7
C-H	COc1ccc(-c2[c]ccnc2CC(=O)O)cc1 + hydrogen atom, [H]	471.1
C-H	COc1ccc(-c2c[c]cnc2CC(=O)O)cc1 + hydrogen atom, [H]	476.7
C-H	COc1ccc(-c2cc[c]nc2CC(=O)O)cc1 + hydrogen atom, [H]	455.4
C-H	COc1ccc(-c2cccnc2[CH]C(=O)O)cc1 + hydrogen atom, [H]	358.3
O-H	COc1ccc(-c2cccnc2CC([O])=O)cc1 + hydrogen atom, [H]	462.1

**COc1ccc(-c2cccnc2O)cc1**

bond	radicals formed	bond dissociation enthalpy (kJ/mol)
C-O	methyl radical, [CH3] + [O]c1ccc(-c2cccnc2O)cc1	265.4
C-O	methoxy radical, C[O] + Oc1ncccc1-c1cc[c]cc1	427.0
C-C	COc1cc[c]cc1 + Oc1[c]cccn1	501.7
C-O	COc1ccc(-c2[c]nccc2)cc1 + hydroxyl radical, [OH]	472.6
C-H	[CH2]Oc1ccc(-c2cccnc2O)cc1 + hydrogen atom, [H]	408.3
C-H	COc1[c]cc(-c2cccnc2O)cc1 + hydrogen atom, [H]	470.5
C-H	COc1c[c]c(-c2cccnc2O)cc1 + hydrogen atom, [H]	469.2
C-H	COc1ccc(-c2[c]ccnc2O)cc1 + hydrogen atom, [H]	470.1
C-H	COc1ccc(-c2c[c]cnc2O)cc1 + hydrogen atom, [H]	478.9
C-H	COc1ccc(-c2cc[c]nc2O)cc1 + hydrogen atom, [H]	455.3
O-H	COc1ccc(-c2cccnc2[O])cc1 + hydrogen atom, [H]	389.8